Geometry and vibrations of CC(=O)N[C@@H]1CCC=C[C@H]1c1ccc(Cl)cc1, C14H16ClNO (computed, gas phase, Å, at the energy minimum)

33
C14H16ClNO
C 0.04 1.23 1.06
C -1.53 -2.30 0.16
H -1.91 -2.93 0.96
H -1.61 -2.91 -0.74
H -0.32 -1.83 -2.14
H -1.48 0.55 2.41
C -0.06 1.79 3.41
H -2.62 0.98 -0.18
H -0.54 1.71 4.38
H 0.01 -1.60 1.49
C 1.10 2.54 3.27
C 1.74 2.65 2.04
H 1.42 -0.52 -0.21
O 1.76 0.50 -2.46
C 0.91 -0.93 -4.18
H 1.69 2.06 -0.02
C -0.08 -1.92 0.45
H 2.64 3.24 1.95
H -3.48 -1.24 0.03
Cl 1.76 3.36 4.65
C 1.04 -0.44 -2.76
C -0.58 1.13 2.30
C 1.20 1.99 0.94
H 0.87 -0.07 -4.84
H 1.80 -1.50 -4.43
C -1.93 0.15 -0.10
H 0.58 -2.78 0.32
H -0.30 1.16 -1.02
N 0.34 -1.15 -1.83
C -0.47 0.49 -0.17
C 0.39 -0.77 -0.43
H 0.03 -1.55 -4.34
C -2.41 -1.09 0.02

Harmonic vibrations (cm^-1): 36, 44, 52, 57, 68, 87, 122, 153, 194, 211, 267, 282, 311, 349, 374, 392, 396, 418, 456, 488, 521, 556, 580, 625, 638, 640, 685, 732, 746, 770, 830, 849, 858, 888, 908, 942, 945, 972, 993, 995, 1000, 1021, 1035, 1036, 1060, 1080, 1118, 1118, 1125, 1141, 1164, 1198, 1216, 1228, 1260, 1274, 1284, 1317, 1324, 1347, 1358, 1378, 1391, 1392, 1411, 1430, 1446, 1477, 1488, 1495, 1500, 1528, 1544, 1619, 1644, 1701, 1735, 3000, 3049, 3051, 3055, 3065, 3087, 3099, 3133, 3151, 3158, 3171, 3172, 3184, 3209, 3210, 3650
Zero-point energy: 171.2 kcal/mol
Entropy at 298.15 K (vibrations below 60 cm^-1 counted as 60): 540.8 J/(mol K)
Rotational constants (GHz): 0.788, 0.221, 0.186